Acidities, calculated (gas phase, 298.15 K, ±0.6 kcal/mol):

COS(=O)(=O)c1cccc(CC(C)=O)c1:

ion formed: atom; deprotonation enthalpy (kcal/mol)
COS(=O)(=O)c1cccc([CH-]C(C)=O)c1: C; 340.8
[CH2-]C(=O)Cc1cccc(S(=O)(=O)OC)c1: C; 355.3

COS(=O)(=O)c1cccc(OC(C)=O)c1:

[CH2-]C(=O)Oc1cccc(S(=O)(=O)OC)c1: C; 351.0